# Calculated geometry and vibrations (isolated molecules, Å, at the energy minimum)

## C1CC[C@@H]2OC[C@@H](C[C@@H]3NCCS3)C[C@@]23CCCC[C@H]3C1, C18H31NOS

52
C1CC[C@@H]2OC[C@@H](C[C@@H]3NCCS3)C[C@@]23CCCC[C@H]3C1 C18H31NOS
C -1.8292 -3.4056 -2.0880
C -0.6052 -4.0508 -1.4482
C -0.0342 -3.3133 -0.2375
C 0.6501 -1.9968 -0.6277
O 1.8508 -1.7933 0.1207
C 1.6080 -1.5865 1.4993
C 0.8906 -0.2686 1.7313
C 1.8656 0.8968 1.5554
C 1.2486 2.2670 1.7201
N 2.2159 3.3290 1.6245
C 1.6081 4.5185 2.1999
C 0.9819 4.1583 3.5563
S 0.4014 2.4456 3.3759
C -0.3805 -0.2528 0.8662
C -0.2378 -0.7317 -0.5964
C 0.4298 0.3177 -1.5067
C -0.3986 1.5767 -1.7387
C -1.7705 1.2174 -2.2919
C -2.4663 0.2463 -1.3476
C -1.6591 -1.0416 -1.1366
C -1.6797 -1.9184 -2.4034
H -2.0689 -3.9505 -3.0037
H -2.6895 -3.5261 -1.4227
H 0.1884 -4.1342 -2.1968
H -0.8607 -5.0714 -1.1564
H -0.8103 -3.1668 0.5179
H 0.7351 -3.9424 0.2138
H 1.0203 -2.1203 -1.6478
H 2.5850 -1.5946 1.9822
H 1.0200 -2.4140 1.9118
H 0.5623 -0.2503 2.7759
H 2.6487 0.7888 2.3131
H 2.3527 0.8511 0.5813
H 0.4842 2.4436 0.9656
H 3.0343 3.0739 2.1678
H 2.3486 5.3107 2.2941
H 0.8267 4.8589 1.5196
H 1.7189 4.2061 4.3558
H 0.1474 4.8102 3.8048
H -1.0947 -0.9227 1.3564
H -0.8435 0.7338 0.8979
H 1.4173 0.5662 -1.1228
H 0.5997 -0.1501 -2.4821
H -0.5274 2.1330 -0.8071
H 0.1342 2.2394 -2.4225
H -2.3787 2.1130 -2.4276
H -1.6562 0.7580 -3.2784
H -2.6298 0.7432 -0.3880
H -3.4537 -0.0214 -1.7298
H -2.1808 -1.6103 -0.3601
H -0.7911 -1.7544 -3.0186
H -2.5283 -1.6143 -3.0205

Vibrational wavenumbers, cm⁻¹: 23, 37, 51, 92, 118, 122, 134, 156, 176, 198, 211, 271, 284, 291, 302, 320, 329, 355, 360, 385, 407, 425, 457, 469, 480, 489, 494, 522, 526, 569, 579, 619, 660, 690, 719, 774, 806, 808, 830, 843, 850, 857, 872, 878, 884, 899, 924, 940, 944, 948, 961, 976, 980, 994, 1003, 1014, 1023, 1044, 1057, 1068, 1081, 1086, 1103, 1114, 1120, 1126, 1128, 1140, 1151, 1159, 1165, 1192, 1195, 1204, 1216, 1227, 1232, 1259, 1266, 1272, 1276, 1288, 1296, 1297, 1304, 1319, 1327, 1337, 1348, 1351, 1358, 1362, 1367, 1370, 1384, 1386, 1389, 1390, 1398, 1401, 1404, 1407, 1409, 1416, 1424, 1477, 1480, 1487, 1489, 1490, 1494, 1496, 1499, 1504, 1505, 1505, 1507, 1513, 1513, 3002, 3006, 3011, 3015, 3016, 3017, 3017, 3021, 3025, 3026, 3029, 3033, 3034, 3044, 3055, 3061, 3064, 3064, 3068, 3072, 3073, 3078, 3081, 3084, 3088, 3092, 3099, 3112, 3119, 3126, 3490
Zero-point energy: 12.958 eV
Entropy at 298.15 K (vibrations below 60 cm^-1 counted as 60): 579.4 J/(mol K)
Rotational constants (GHz): 0.544, 0.174, 0.151

## C1CC[C@@H]2OC[C@@H](C[C@@H]3NCCS3)C[C@]23CCCC[C@@H]3C1, C18H31NOS

52
C1CC[C@@H]2OC[C@@H](C[C@@H]3NCCS3)C[C@]23CCCC[C@@H]3C1 C18H31NOS
C 1.3167 3.7598 -1.6162
C 1.8870 4.0819 -0.2323
C 2.0005 2.8873 0.7102
C 0.7675 1.9939 0.7674
O 0.7207 1.5052 2.1080
C -0.4960 0.8618 2.4134
C -0.7207 -0.3634 1.5467
C -2.0801 -0.9777 1.8624
C -2.4081 -2.2153 1.0552
N -3.6668 -2.8050 1.4318
C -3.6748 -4.1656 0.9169
C -2.3540 -4.8519 1.2970
S -1.1017 -3.5355 1.2521
C -0.5922 0.0495 0.0856
C 0.7109 0.8133 -0.2342
C 1.9361 -0.1009 -0.0563
C 1.9569 -1.2800 -1.0244
C 1.8891 -0.7830 -2.4635
C 0.6599 0.0954 -2.6696
C 0.6161 1.2932 -1.7062
C 1.6393 2.3573 -2.1354
H 1.6823 4.5053 -2.3240
H 0.2293 3.8712 -1.6019
H 2.8837 4.5131 -0.3439
H 1.2718 4.8542 0.2342
H 2.8784 2.2951 0.4580
H 2.1643 3.2504 1.7247
H -0.1317 2.6116 0.6022
H -0.4479 0.5970 3.4697
H -1.3311 1.5648 2.2708
H 0.0559 -1.0946 1.7882
H -2.1187 -1.2403 2.9245
H -2.8671 -0.2402 1.6745
H -2.4515 -1.9818 -0.0082
H -3.7205 -2.8330 2.4451
H -4.5370 -4.7081 1.3003
H -3.7566 -4.1144 -0.1692
H -2.0895 -5.6418 0.5979
H -2.4022 -5.2688 2.3015
H -1.4366 0.7067 -0.1613
H -0.6819 -0.8264 -0.5542
H 2.8447 0.4792 -0.2299
H 1.9902 -0.4442 0.9765
H 1.1230 -1.9586 -0.8257
H 2.8683 -1.8590 -0.8661
H 1.8685 -1.6223 -3.1605
H 2.7928 -0.2091 -2.6879
H -0.2353 -0.5176 -2.5466
H 0.6316 0.4729 -3.6940
H -0.3679 1.7637 -1.8235
H 1.6296 2.3841 -3.2274
H 2.6550 2.0706 -1.8527

Vibrational wavenumbers, cm⁻¹: 24, 35, 58, 86, 95, 104, 115, 153, 165, 211, 230, 242, 259, 281, 293, 297, 320, 329, 341, 393, 405, 428, 438, 446, 471, 491, 518, 521, 531, 568, 576, 617, 649, 659, 718, 734, 757, 813, 825, 842, 860, 867, 880, 883, 897, 906, 925, 942, 948, 962, 969, 977, 979, 1012, 1020, 1028, 1044, 1053, 1062, 1067, 1085, 1093, 1114, 1117, 1130, 1142, 1149, 1154, 1157, 1162, 1172, 1184, 1196, 1208, 1220, 1223, 1234, 1252, 1261, 1271, 1279, 1291, 1295, 1300, 1308, 1320, 1327, 1334, 1343, 1349, 1352, 1362, 1366, 1368, 1374, 1380, 1387, 1391, 1395, 1396, 1399, 1411, 1412, 1422, 1425, 1480, 1482, 1487, 1488, 1492, 1496, 1497, 1501, 1503, 1505, 1506, 1511, 1516, 1519, 2924, 2951, 2984, 2992, 3008, 3021, 3022, 3027, 3028, 3032, 3034, 3038, 3043, 3055, 3056, 3060, 3064, 3065, 3067, 3071, 3073, 3075, 3078, 3080, 3087, 3096, 3107, 3113, 3113, 3127, 3486
Zero-point energy: 12.944 eV
Entropy at 298.15 K (vibrations below 60 cm^-1 counted as 60): 588.1 J/(mol K)
Rotational constants (GHz): 0.552, 0.163, 0.144

## C1CC[C@@H]2OC[C@@H](C[C@H]3NCCS3)C[C@@]23CCCC[C@@H]3C1, C18H31NOS

52
C1CC[C@@H]2OC[C@@H](C[C@H]3NCCS3)C[C@@]23CCCC[C@@H]3C1 C18H31NOS
C -3.4956 -0.9698 0.8058
C -4.1508 0.0300 -0.1378
C -3.2127 1.1058 -0.7094
C -1.7347 0.7560 -0.7729
O -1.5952 -0.4442 -1.5228
C -0.2376 -0.6452 -1.8566
C 0.5969 -1.0223 -0.6243
C 2.0297 -0.5044 -0.7299
C 2.7724 -1.0450 -1.9344
N 4.1134 -0.5295 -2.0362
C 4.8455 -1.4054 -2.9381
C 4.6030 -2.8657 -2.5274
S 2.9028 -2.9069 -1.8860
C -0.1263 -0.5832 0.6599
C -0.9525 0.7153 0.5885
C -0.0613 1.9755 0.5956
C 0.7328 2.1946 1.8756
C -0.2019 2.2583 3.0753
C -1.0895 1.0234 3.1216
C -1.8823 0.8104 1.8267
C -2.8464 -0.3648 2.0440
H -2.7580 -1.5342 0.2371
H -4.2507 -1.6888 1.1312
H -4.9861 0.5226 0.3667
H -4.5813 -0.5324 -0.9666
H -3.5257 1.3412 -1.7275
H -3.3031 2.0356 -0.1466
H -1.2590 1.5473 -1.3703
H 0.1559 0.2754 -2.3126
H -0.2124 -1.4322 -2.6086
H 0.6583 -2.1129 -0.5808
H 2.0385 0.5859 -0.8008
H 2.5831 -0.7846 0.1714
H 2.2451 -0.7967 -2.8564
H 4.5426 -0.5638 -1.1170
H 5.9042 -1.1531 -2.9291
H 4.4632 -1.2446 -3.9464
H 4.6982 -3.5467 -3.3697
H 5.2912 -3.1744 -1.7426
H -0.8035 -1.3888 0.9386
H 0.6037 -0.5153 1.4676
H 0.6057 1.9549 -0.2683
H -0.7193 2.8404 0.4457
H 1.3131 3.1152 1.7923
H 1.4542 1.3849 2.0148
H -0.8308 3.1501 2.9913
H 0.3655 2.3553 4.0024
H -0.4782 0.1383 3.3211
H -1.7978 1.0980 3.9505
H -2.4827 1.7153 1.6874
H -3.6255 -0.0157 2.7285
H -2.3182 -1.1592 2.5798

Vibrational wavenumbers, cm⁻¹: 24, 43, 48, 74, 88, 92, 127, 151, 153, 203, 241, 256, 279, 284, 299, 320, 324, 341, 352, 379, 392, 404, 441, 449, 477, 498, 509, 517, 530, 574, 594, 638, 653, 713, 718, 729, 775, 803, 815, 837, 845, 856, 871, 877, 882, 886, 918, 942, 948, 950, 970, 978, 980, 993, 1008, 1023, 1052, 1058, 1067, 1079, 1087, 1101, 1103, 1120, 1127, 1137, 1146, 1153, 1157, 1164, 1172, 1195, 1206, 1214, 1221, 1230, 1240, 1257, 1272, 1285, 1290, 1293, 1301, 1303, 1318, 1322, 1331, 1334, 1349, 1358, 1367, 1371, 1371, 1376, 1380, 1385, 1388, 1391, 1396, 1399, 1410, 1411, 1416, 1419, 1432, 1478, 1482, 1486, 1488, 1489, 1491, 1496, 1497, 1503, 1505, 1508, 1510, 1510, 1516, 2947, 2954, 2996, 3009, 3011, 3016, 3020, 3021, 3027, 3027, 3028, 3040, 3047, 3052, 3057, 3058, 3060, 3064, 3066, 3068, 3070, 3070, 3078, 3083, 3092, 3096, 3103, 3108, 3113, 3128, 3486
Zero-point energy: 12.955 eV
Entropy at 298.15 K (vibrations below 60 cm^-1 counted as 60): 589.4 J/(mol K)
Rotational constants (GHz): 0.523, 0.157, 0.138

## O=C(Cc1ccc([N+](=O)[O-])cc1)c1ccncc1, C13H10N2O3

28
O=C(Cc1ccc([N+](=O)[O-])cc1)c1ccncc1 C13H10N2O3
O 2.7496 -1.3825 -0.5056
C 1.7329 -0.8764 -0.9312
C 0.4458 -1.6767 -1.0019
C -0.4797 -1.3262 0.1395
C -1.8183 -1.0165 -0.0970
C -2.6745 -0.7055 0.9507
C -2.1664 -0.7099 2.2389
N -3.0646 -0.3847 3.3540
O -4.2217 -0.0991 3.0825
O -2.6004 -0.4213 4.4835
C -0.8412 -1.0125 2.5111
C -0.0005 -1.3201 1.4512
C 1.7223 0.5569 -1.3645
C 2.9158 1.2743 -1.3398
C 2.9048 2.6012 -1.7433
N 1.8055 3.2432 -2.1541
C 0.6676 2.5490 -2.1699
C 0.5722 1.2135 -1.7913
H 0.7323 -2.7257 -0.9421
H -0.0582 -1.5095 -1.9533
H -2.1997 -1.0230 -1.1096
H -3.7125 -0.4642 0.7857
H -0.4894 -1.0041 3.5304
H 1.0368 -1.5603 1.6432
H 3.8246 0.7928 -1.0107
H 3.8172 3.1824 -1.7364
H -0.2129 3.0852 -2.4985
H -0.3875 0.7195 -1.8216

Vibrational wavenumbers, cm⁻¹: 17, 24, 41, 58, 74, 112, 150, 188, 226, 282, 327, 364, 378, 384, 418, 442, 470, 493, 528, 579, 630, 642, 674, 690, 719, 742, 753, 781, 812, 852, 857, 870, 887, 895, 952, 986, 988, 1002, 1008, 1011, 1036, 1066, 1087, 1106, 1122, 1134, 1177, 1201, 1220, 1239, 1257, 1298, 1303, 1340, 1347, 1359, 1386, 1439, 1449, 1482, 1527, 1535, 1586, 1607, 1640, 1649, 1655, 1745, 3065, 3121, 3178, 3181, 3184, 3189, 3213, 3217, 3235, 3235
Zero-point energy: 5.710 eV
Entropy at 298.15 K (vibrations below 60 cm^-1 counted as 60): 514.2 J/(mol K)
Rotational constants (GHz): 0.808, 0.210, 0.193

## F/C=C/C=C/C=C\c1ccncc1, C11H10FN

23
F/C=C/C=C/C=C\c1ccncc1 C11H10FN
F 0.9747 -3.8572 -4.1900
C 1.5067 -3.3237 -3.0837
C 0.8906 -2.3494 -2.4154
C 1.4597 -1.7697 -1.2204
C 0.8686 -0.7875 -0.5110
C 1.4798 -0.2067 0.6643
C 0.9520 0.7319 1.4753
C -0.3915 1.3179 1.3920
C -0.5760 2.6756 1.6627
C -1.8486 3.2225 1.5824
N -2.9426 2.5211 1.2726
C -2.7672 1.2181 1.0403
C -1.5356 0.5774 1.0886
H 2.4556 -3.7668 -2.8191
H -0.0612 -1.9843 -2.7795
H 2.4165 -2.1579 -0.8861
H -0.0830 -0.3961 -0.8480
H 2.4891 -0.5386 0.8808
H 1.5843 1.1311 2.2592
H 0.2669 3.3014 1.9223
H -2.0004 4.2762 1.7784
H -3.6614 0.6533 0.8098
H -1.4771 -0.4887 0.9242

Vibrational wavenumbers, cm⁻¹: 33, 46, 95, 106, 128, 204, 214, 256, 302, 350, 389, 417, 467, 483, 559, 580, 674, 706, 750, 770, 816, 827, 864, 883, 893, 927, 977, 984, 1004, 1007, 1019, 1088, 1091, 1108, 1151, 1176, 1218, 1231, 1243, 1253, 1282, 1314, 1332, 1346, 1360, 1438, 1452, 1529, 1591, 1629, 1647, 1676, 1703, 3145, 3148, 3169, 3172, 3173, 3176, 3186, 3194, 3205, 3213
Zero-point energy: 4.920 eV
Entropy at 298.15 K (vibrations below 60 cm^-1 counted as 60): 453.3 J/(mol K)
Rotational constants (GHz): 1.901, 0.270, 0.243

## F/C=C/C=C\C=C\c1ccncc1, C11H10FN

23
F/C=C/C=C\C=C\c1ccncc1 C11H10FN
F -4.1214 -3.4922 1.3284
C -3.3739 -2.7169 2.1230
C -2.4232 -1.9265 1.6265
C -1.6220 -1.0862 2.4902
C -0.6343 -0.2549 2.0942
C -0.1896 -0.0518 0.7354
C 0.8085 0.7966 0.4236
C 1.3283 1.0619 -0.9155
C 2.4092 1.9303 -1.0734
C 2.9107 2.1815 -2.3439
N 2.4183 1.6375 -3.4579
C 1.3794 0.8079 -3.3043
C 0.8078 0.4931 -2.0821
H -3.6332 -2.8139 3.1673
H -2.2672 -1.9284 0.5569
H -1.8473 -1.1367 3.5487
H -0.1190 0.3190 2.8549
H -0.6803 -0.6090 -0.0522
H 1.2915 1.3401 1.2291
H 2.8572 2.4061 -0.2115
H 3.7493 2.8536 -2.4731
H 0.9846 0.3727 -4.2131
H -0.0334 -0.1840 -2.0510

Vibrational wavenumbers, cm⁻¹: 16, 49, 85, 100, 145, 161, 214, 254, 292, 300, 383, 432, 466, 512, 551, 607, 662, 678, 744, 779, 821, 846, 870, 870, 889, 926, 970, 981, 1003, 1008, 1008, 1053, 1090, 1109, 1151, 1176, 1224, 1244, 1263, 1266, 1272, 1309, 1335, 1351, 1366, 1441, 1460, 1530, 1596, 1627, 1645, 1676, 1703, 3147, 3155, 3172, 3173, 3175, 3179, 3192, 3202, 3204, 3213
Zero-point energy: 4.917 eV
Entropy at 298.15 K (vibrations below 60 cm^-1 counted as 60): 456.7 J/(mol K)
Rotational constants (GHz): 2.124, 0.251, 0.224